Calculated positions (Å) and forces (eV/Å, ±0.009), distorted molecules. Atoms in the order of the SMILES, hydrogens last

**C/N=C(/C[S@](C)=O)NC(C)=O**

Energy above the relaxed shape: 2.971 eV

atom x y z Fx Fy Fz
C1 -2.333 0.905 -0.189 -4.545 2.397 3.316
N2 -1.776 0.330 -1.216 11.765 -3.689 -1.922
C3 -0.195 0.131 -0.795 -4.367 0.624 -1.963
C4 0.714 -0.611 -1.733 -0.816 0.205 0.166
S5 1.348 -2.166 -1.037 0.018 -0.178 -0.006
C6 -0.235 -2.936 -0.705 0.021 -0.049 0.008
O7 1.944 -1.831 0.291 -0.019 0.064 0.022
N8 0.428 0.528 0.408 -1.022 -0.267 -0.993
C9 0.434 1.818 0.889 -0.121 0.360 0.193
C10 1.302 2.011 2.108 0.003 -0.084 0.002
O11 -0.177 2.723 0.363 0.005 -0.118 -0.038
H12 -2.044 0.757 0.853 0.516 -0.275 -0.100
H13 -2.370 1.977 -0.374 -0.323 0.439 0.305
H14 -3.320 0.481 -0.360 -1.138 0.650 1.054
H15 0.182 -0.858 -2.649 0.018 -0.029 -0.044
H16 1.610 -0.033 -1.960 -0.024 0.030 0.014
H17 -0.777 -3.055 -1.641 -0.001 0.001 0.005
H18 -0.800 -2.319 -0.010 -0.006 0.026 -0.008
H19 -0.018 -3.907 -0.266 0.003 0.012 -0.011
H20 1.141 -0.117 0.738 0.025 -0.164 0.012
H21 1.343 1.118 2.728 -0.001 0.027 -0.003
H22 2.314 2.248 1.781 0.021 0.009 -0.006
H23 0.921 2.850 2.680 -0.012 0.009 -0.002

**Nc1ccc(/C=C/C=C\[N+](=O)[O-])cc1**

Energy above the relaxed shape: 0.644 eV

atom x y z Fx Fy Fz
N1 3.712 2.961 -0.388 -0.354 -0.605 1.230
C2 2.618 2.059 -0.054 3.367 3.251 0.744
C3 2.185 2.001 1.264 -0.345 -1.111 -1.291
C4 1.117 1.170 1.511 -1.143 0.007 3.098
C5 0.423 0.504 0.529 -0.637 -0.835 -0.790
C6 -0.741 -0.356 0.917 0.613 -0.103 -2.275
C7 -1.478 -1.139 0.058 1.104 1.063 -0.492
C8 -2.568 -1.923 0.540 0.115 0.848 1.988
C9 -3.476 -2.677 -0.063 0.616 -0.515 -0.833
N10 -3.440 -2.977 -1.475 0.473 1.156 -0.694
O11 -2.613 -2.393 -2.216 -0.903 -0.836 0.890
O12 -4.293 -3.749 -1.875 -0.125 -0.397 -0.189
C13 0.926 0.670 -0.798 -3.747 -2.789 0.143
C14 1.984 1.429 -1.069 0.562 -0.046 -2.215
H15 4.366 3.156 0.393 -0.825 -0.346 -0.928
H16 4.215 2.755 -1.241 -0.208 -0.147 0.223
H17 2.690 2.473 2.053 0.605 0.676 0.740
H18 0.751 1.056 2.597 0.627 0.197 -1.743
H19 -0.991 -0.361 1.947 -0.158 0.029 0.922
H20 -1.272 -1.139 -1.028 -0.094 -0.045 0.939
H21 -2.735 -1.846 1.642 0.183 -0.119 -0.912
H22 -4.173 -3.256 0.486 -0.655 -0.287 0.037
H23 0.377 0.117 -1.614 0.787 0.773 0.857
H24 2.298 1.506 -2.115 0.142 0.179 0.553

**CC(=O)N/C(C)=C\C(=O)O**

Energy above the relaxed shape: 6.629 eV

atom x y z Fx Fy Fz
C1 2.517 -1.685 -0.423 -2.618 12.534 2.412
C2 0.947 -1.364 -0.580 1.701 -2.108 2.483
O3 0.409 -2.344 -0.909 -3.233 -3.720 -2.505
N4 0.189 -0.309 0.005 19.756 -3.134 -0.988
C5 -0.961 -0.089 0.018 -9.612 6.715 0.185
C6 -1.912 -0.933 -0.481 -6.077 -2.893 1.225
C7 -1.323 1.173 0.273 0.091 6.781 2.891
C8 -0.459 2.329 0.823 7.946 -5.669 0.493
O9 0.931 2.087 1.005 -6.131 1.564 -1.344
O10 -0.943 3.390 1.378 -1.827 0.805 -0.466
H11 2.959 -2.551 -0.451 1.174 -5.093 0.409
H12 2.944 -1.038 -1.186 0.448 -0.211 -0.454
H13 2.782 -0.830 0.538 -0.083 -3.150 -2.128
H14 1.014 0.360 0.144 -2.781 0.759 0.962
H15 -1.720 -1.180 -1.450 0.480 -0.490 -2.873
H16 -1.753 -1.899 0.016 -0.908 0.008 0.023
H17 -3.044 -0.505 -0.434 2.912 -1.147 0.229
H18 -2.262 1.634 0.445 -1.673 -1.077 -0.565
H19 -0.269 4.054 1.556 0.434 -0.476 0.014

**CC#C/C(O)=C/C(=O)CCc1ccccc1**

Energy above the relaxed shape: 5.385 eV

atom x y z Fx Fy Fz
C1 -5.383 -0.538 1.072 1.707 2.569 -8.325
C2 -4.018 -0.872 0.634 -4.154 0.537 1.584
C3 -2.963 -1.230 0.262 2.489 -1.073 -0.520
C4 -1.695 -1.701 -0.077 -3.418 -2.002 -8.603
O5 -1.589 -2.194 -1.420 -0.073 -1.161 0.937
C6 -0.583 -1.448 0.428 6.025 2.372 6.961
C7 0.718 -1.861 0.121 1.723 -2.507 -7.635
O8 0.943 -2.489 -1.107 -1.021 2.028 4.947
C9 1.977 -1.519 0.833 -4.513 1.404 5.812
C10 2.916 -0.733 0.205 5.421 5.634 -6.534
C11 2.312 0.740 -0.353 1.078 -1.831 5.423
C12 2.273 1.723 0.696 -2.105 3.426 -4.861
C13 1.709 3.054 0.367 0.054 -4.307 -2.261
C14 1.078 3.184 -0.944 0.386 2.540 3.029
C15 1.109 2.162 -1.822 -0.654 -1.464 -0.647
C16 1.642 0.918 -1.510 0.776 0.758 -0.234
H17 -6.150 -0.723 0.247 1.188 -0.390 0.703
H18 -5.757 -0.911 1.849 -2.210 -3.304 6.521
H19 -5.477 0.508 1.088 0.150 1.570 0.581
H20 -0.617 -2.595 -1.670 -1.855 1.591 1.790
H21 -0.609 -0.861 1.346 -0.036 -0.175 0.126
H22 2.467 -2.366 1.136 0.694 -2.486 1.038
H23 1.663 -0.882 1.841 0.501 -1.839 -1.972
H24 3.137 -1.176 -0.840 0.240 0.148 1.675
H25 4.065 -0.493 0.739 -3.709 -0.941 -1.192
H26 2.774 1.646 1.575 1.317 -0.665 2.481
H27 1.726 3.833 1.065 -0.057 1.000 0.815
H28 0.562 4.163 -1.143 0.652 -1.198 -0.082
H29 0.598 2.145 -2.753 -0.378 0.746 -0.701
H30 1.673 0.167 -2.242 -0.217 -0.979 -0.854